**Isomers (computed, isolated molecules, 298.15 K, ±0.03 eV)**

**C13H17N2OP**

isomer: ΔH relative to the lowest isomer listed (eV)
CO/C(Cc1ccc(C#N)cc1)=N/CP(C)C: 0.687
CN(CP(C)C)C(=O)Cc1ccc(C#N)cc1: 0.000

**C10H12ClN**

ClCc1ncccc1C1CCC1: 0.691
NCc1cccc(/C=C/CCl)c1: 0.392
Cc1ccc(CC(=N)CCl)cc1: 0.000